## Enthalpies of homolysis, computed (isolated molecules, 298.15 K, ±0.6 kcal/mol)

### CC(C)(C)CC(=O)C=CCC(=O)O

bond: radicals formed, enthalpy of homolysis (kcal/mol)
O-H: CC(C)(C)CC(=O)C=CCC([O])=O + [H], 110.2
C-O: CC(C)(C)CC(=O)C=CC[C]=O + [OH], 109.5
C-H: CC(C)(C)CC(=O)[C]=CCC(=O)O + [H], 109.2
C-H: CC(C)(C)CC(=O)C=[C]CC(=O)O + [H], 107.4
C-H: [CH2]C(C)(C)CC(=O)C=CCC(=O)O + [H], 102.1
C-C: [CH]=CC(=O)CC(C)(C)C + [CH2]C(=O)O, 96.7
C-C: CC(C)(C)C[C]=O + [CH]=CCC(=O)O, 95.3
C-H: CC(C)(C)[CH]C(=O)C=CCC(=O)O + [H], 92.4
C-C: [CH3] + C[C](C)CC(=O)C=CCC(=O)O, 85.9
C-C: [CH2]C(C)(C)C + O=[C]C=CCC(=O)O, 83.6
C-H: CC(C)(C)CC(=O)C=C[CH]C(=O)O + [H], 80.7
C-C: C[C](C)C + [CH2]C(=O)C=CCC(=O)O, 80.3
C-C: [CH2]C=CC(=O)CC(C)(C)C + O=[C]O, 74.5

### CC(C)(C)CC(=O)C=CCC(F)(F)F

C-F: CC(C)(C)CC(=O)C=CC[C](F)F + [F], 127.6
C-H: CC(C)(C)CC(=O)[C]=CCC(F)(F)F + [H], 109.1
C-H: CC(C)(C)CC(=O)C=[C]CC(F)(F)F + [H], 108.7
C-C: [CH]=CC(=O)CC(C)(C)C + [CH2]C(F)(F)F, 103.0
C-H: [CH2]C(C)(C)CC(=O)C=CCC(F)(F)F + [H], 102.3
C-C: CC(C)(C)C[C]=O + [CH]=CCC(F)(F)F, 94.8
C-H: CC(C)(C)[CH]C(=O)C=CCC(F)(F)F + [H], 92.2
C-H: CC(C)(C)CC(=O)C=C[CH]C(F)(F)F + [H], 86.3
C-C: [CH3] + C[C](C)CC(=O)C=CCC(F)(F)F, 86.1
C-C: [CH2]C(C)(C)C + O=[C]C=CCC(F)(F)F, 83.6
C-C: [CH2]C=CC(=O)CC(C)(C)C + F[C](F)F, 82.3
C-C: C[C](C)C + [CH2]C(=O)C=CCC(F)(F)F, 80.0